Calculated conformers (gas phase, atoms numbered as in the SMILES, hydrogens last, machine-learned potential, ±0.1 kcal/mol)

O=C(O)[C@@]1(Oc2ccc3cnccc3n2)CCCO[C@@H]1/C=N\O:

conformer: shape, relative energy (kcal/mol)
1: O1-C2-O3-H24 175°; O1-C2-C4-O5 134°; C2-C4-O5-C6 83°; C4-O5-C6-C7 151°; O19-C20-C21-N22 99°; C2 on C4 equatorial; O5 on C4 axial; C21 on C20 equatorial; hydrogen bond O3-H···N15 1.72 Å, 0.00
2: O1-C2-O3-H24 2°; O1-C2-C4-O5 -143°; C2-C4-O5-C6 53°; C4-O5-C6-C7 178°; O19-C20-C21-N22 132°; C2 on C4 axial; O5 on C4 equatorial; C21 on C20 axial, 0.65
3: O1-C2-O3-H24 -4°; O1-C2-C4-O5 144°; C2-C4-O5-C6 -55°; C4-O5-C6-C7 -171°; O19-C20-C21-N22 124°; C2 on C4 axial; O5 on C4 equatorial; C21 on C20 axial, 0.73
4: O1-C2-O3-H24 4°; O1-C2-C4-O5 -158°; C2-C4-O5-C6 55°; C4-O5-C6-C7 -178°; O19-C20-C21-N22 -31°; C2 on C4 equatorial; O5 on C4 axial; C21 on C20 equatorial; hydrogen bond O23-H···O19 1.81 Å, 1.00
5: O1-C2-O3-H24 2°; O1-C2-C4-O5 18°; C2-C4-O5-C6 62°; C4-O5-C6-C7 -177°; O19-C20-C21-N22 144°, 1.44

O=C(O)[C@@]1(Oc2ccc3cnccc3n2)CCCO[C@H]1/C=N/O:

1: O1-C2-O3-H24 -5°; O1-C2-C4-O5 141°; C2-C4-O5-C6 -46°; C4-O5-C6-C7 -176°; O19-C20-C21-N22 -123°; C2 on C4 axial; O5 on C4 equatorial; C21 on C20 equatorial, 0.00
2: O1-C2-O3-H24 2°; O1-C2-C4-O5 -149°; C2-C4-O5-C6 55°; C4-O5-C6-C7 177°; O19-C20-C21-N22 -116°; C2 on C4 equatorial; O5 on C4 axial; C21 on C20 axial, 0.32
3: O1-C2-O3-H24 0°; O1-C2-C4-O5 -147°; C2-C4-O5-C6 55°; C4-O5-C6-C7 178°; O19-C20-C21-N22 -6°; C2 on C4 axial; O5 on C4 equatorial; C21 on C20 equatorial, 1.32
4: O1-C2-O3-H24 -1°; O1-C2-C4-O5 50°; C2-C4-O5-C6 55°; C4-O5-C6-C7 178°; O19-C20-C21-N22 114°; C2 on C4 equatorial; O5 on C4 axial; C21 on C20 axial, 1.62